## Vibrations of ClCCC=C=C[C@@H]1CO1, C7H9ClO, calculated (isolated molecules, harmonic)

Frequencies (harmonic, cm-1): 27, 50, 94, 111, 163, 197, 278, 357, 404, 447, 536, 562, 696, 764, 810, 842, 855, 898, 953, 971, 1017, 1077, 1097, 1128, 1156, 1165, 1176, 1191, 1234, 1275, 1280, 1326, 1356, 1400, 1476, 1490, 1494, 1534, 2027, 3045, 3088, 3100, 3110, 3150, 3156, 3158, 3158, 3206
Zero-point energy: 90.2 kcal/mol
Entropy at 298.15 K (vibrations below 60 cm^-1 counted as 60): 416.0 J/(mol K)
Rotational constants (GHz): 4.358, 0.397, 0.395